## Calculated geometry and vibrations (gas phase, Å, at the energy minimum)

### Nc1ccc(-c2ccc(-c3ccco3)o2)cc1, C14H11NO2

Frequencies (harmonic, cm-1): 21, 43, 61, 78, 108, 156, 198, 252, 282, 309, 352, 369, 408, 411, 434, 512, 526, 602, 603, 634, 640, 650, 667, 698, 735, 742, 794, 813, 826, 834, 846, 856, 877, 892, 899, 937, 954, 969, 972, 1025, 1030, 1036, 1080, 1089, 1100, 1118, 1147, 1194, 1200, 1244, 1258, 1309, 1311, 1317, 1333, 1359, 1384, 1436, 1472, 1500, 1545, 1574, 1614, 1634, 1658, 1675, 1688, 3173, 3174, 3193, 3208, 3262, 3263, 3276, 3276, 3296, 3570, 3674
Zero-point energy: 572.1 kJ/mol
Entropy at 298.15 K (vibrations below 60 cm^-1 counted as 60): 491.5 J/(mol K)
Rotational constants (GHz): 1.583, 0.197, 0.175

28
Nc1ccc(-c2ccc(-c3ccco3)o2)cc1
C -2.31 -2.60 1.76
H -2.53 -3.30 2.56
C 1.77 2.60 -2.18
C -3.24 -2.41 0.74
H -3.64 -1.35 -1.08
H 4.72 4.03 -1.88
H -0.41 -2.08 2.57
C 1.56 -0.32 1.57
H -1.51 -0.13 -1.08
H 3.47 0.86 1.41
O 3.58 2.64 -0.86
H 2.61 4.12 -3.61
C 2.50 0.61 1.03
O 0.68 0.58 -0.27
C 1.92 1.13 -0.08
C -1.73 -0.82 -0.28
C -2.94 -1.51 -0.28
N -4.43 -3.15 0.71
H -5.17 -2.72 0.19
H 0.80 2.34 -2.56
H -4.74 -3.48 1.60
C -1.11 -1.92 1.76
C 2.71 3.53 -2.72
C -0.80 -1.01 0.74
C 0.47 -0.30 0.74
C 3.78 3.51 -1.89
H 1.68 -0.93 2.45
C 2.35 2.09 -1.05

### CN(C)c1c(O)c(C(=O)NC2CCCCCC2)cc2ccnnc12, C18H24N4O2

Frequencies (harmonic, cm-1): 16, 26, 45, 62, 67, 100, 101, 112, 123, 139, 167, 187, 206, 217, 231, 236, 257, 285, 297, 301, 322, 344, 368, 384, 396, 412, 432, 441, 449, 460, 515, 529, 548, 560, 582, 606, 618, 685, 726, 731, 735, 763, 771, 793, 827, 837, 846, 847, 855, 871, 890, 919, 940, 948, 976, 980, 988, 1029, 1041, 1043, 1056, 1067, 1076, 1086, 1098, 1120, 1121, 1139, 1152, 1169, 1194, 1200, 1214, 1217, 1230, 1237, 1247, 1272, 1279, 1282, 1306, 1317, 1318, 1339, 1351, 1360, 1363, 1370, 1389, 1394, 1399, 1406, 1417, 1436, 1438, 1444, 1460, 1476, 1488, 1488, 1492, 1493, 1497, 1501, 1510, 1514, 1517, 1520, 1534, 1579, 1602, 1616, 1666, 1720, 3013, 3014, 3022, 3024, 3025, 3027, 3030, 3035, 3051, 3060, 3069, 3074, 3077, 3083, 3087, 3101, 3103, 3125, 3128, 3190, 3198, 3214, 3401, 3600
Zero-point energy: 1071.3 kJ/mol
Entropy at 298.15 K (vibrations below 60 cm^-1 counted as 60): 643.9 J/(mol K)
Rotational constants (GHz): 0.543, 0.105, 0.094

48
CN(C)c1c(O)c(C(=O)NC2CCCCCC2)cc2ccnnc12
H -2.57 1.14 -4.28
H 0.78 1.16 5.56
C 0.05 -0.56 -3.33
H -1.19 -0.76 -5.09
H -0.11 2.19 -2.86
N 0.81 -1.35 5.09
N 0.52 -2.41 5.79
O -1.51 -1.90 -0.80
H 2.92 0.06 4.82
H 3.34 0.15 3.09
C 0.82 1.75 4.64
N 1.50 1.02 3.56
C 0.75 -0.08 3.06
C 0.40 -1.25 3.79
H 0.47 -1.26 -5.29
C -1.81 1.91 -4.19
H 1.20 1.65 1.79
H 0.54 0.73 -6.47
H -0.39 -4.25 5.88
C -0.94 0.23 -2.48
H -0.02 0.86 -0.65
H -1.93 -0.24 -2.57
C -1.09 1.71 -2.85
H -1.30 -2.88 1.30
H -0.19 2.00 4.33
H 1.07 1.25 -4.89
C -0.20 -3.41 5.22
C -0.73 -2.11 1.80
C -0.87 -0.96 -0.35
H 1.06 -0.20 -3.10
C 0.35 0.03 1.74
N -0.57 0.13 -1.08
O 0.71 1.16 1.09
H -1.67 2.18 -2.06
C -0.16 -0.50 -4.84
C 2.88 0.68 3.92
H -0.47 2.89 -5.56
H -1.22 -4.21 3.51
H -2.34 2.86 -4.16
C -0.35 -2.27 3.15
C -0.92 1.90 -5.43
H -1.56 1.75 -6.30
H -0.01 -1.60 -2.99
H 1.37 2.68 4.83
C -0.65 -3.39 3.93
C -0.40 -0.98 1.09
H 3.43 1.60 4.09
C 0.20 0.86 -5.44

### OB(O)c1csc(S[C@]23CC[C@H]2CNC3)c1, C10H14BNO2S2

Frequencies (harmonic, cm-1): 16, 38, 46, 60, 87, 108, 142, 190, 222, 247, 261, 271, 332, 374, 390, 409, 415, 450, 485, 496, 542, 563, 590, 596, 673, 684, 697, 747, 799, 807, 828, 853, 857, 891, 893, 903, 928, 954, 958, 967, 979, 1015, 1028, 1031, 1053, 1075, 1119, 1124, 1153, 1182, 1204, 1206, 1223, 1243, 1259, 1274, 1313, 1315, 1334, 1337, 1370, 1375, 1425, 1446, 1462, 1475, 1490, 1494, 1501, 1561, 3031, 3043, 3049, 3057, 3104, 3106, 3111, 3114, 3128, 3215, 3238, 3502, 3878, 3883
Zero-point energy: 623.8 kJ/mol
Entropy at 298.15 K (vibrations below 60 cm^-1 counted as 60): 527.4 J/(mol K)
Rotational constants (GHz): 1.004, 0.218, 0.212

30
OB(O)c1csc(S[C@]23CC[C@H]2CNC3)c1
C -0.05 1.03 3.10
C 1.54 -1.23 -1.07
H -3.71 -1.36 4.33
H 2.05 -1.91 -1.75
C -1.63 0.50 1.50
C 0.09 0.53 -3.26
O -3.23 -0.93 3.62
H 1.38 -0.91 -3.88
N 1.38 0.10 -3.81
H 3.29 -0.02 -2.93
H -2.08 -0.78 5.91
H 2.07 0.90 -0.65
C 2.35 0.51 -2.80
S 0.59 1.76 1.70
H 2.55 1.58 -2.92
C 1.70 0.26 -1.44
O -1.55 -0.33 5.25
H 1.83 -1.47 -0.05
H 0.47 1.11 4.05
H -0.73 -0.01 -3.72
B -2.06 -0.33 3.98
H -0.42 -1.80 -2.04
C -1.25 0.39 2.87
H -0.04 1.60 -3.48
C -0.74 1.20 0.74
H -0.57 -1.24 -0.36
C 0.17 0.33 -1.74
S -0.87 1.59 -0.96
H -2.54 0.08 1.10
C 0.01 -1.14 -1.28

### OB(O)c1csc(S[C@]23CC[C@@H]2CNC3)c1, C10H14BNO2S2

Frequencies (harmonic, cm-1): 17, 28, 40, 70, 108, 141, 163, 179, 218, 245, 268, 317, 324, 350, 397, 436, 467, 479, 492, 519, 546, 548, 566, 614, 657, 669, 684, 698, 729, 777, 819, 836, 858, 888, 894, 906, 916, 950, 960, 1001, 1017, 1021, 1034, 1035, 1063, 1108, 1125, 1128, 1154, 1187, 1198, 1212, 1212, 1234, 1245, 1255, 1304, 1311, 1313, 1343, 1381, 1427, 1431, 1448, 1449, 1482, 1499, 1511, 1530, 1560, 3002, 3034, 3041, 3065, 3093, 3101, 3111, 3136, 3157, 3213, 3219, 3561, 3858, 3897
Zero-point energy: 624.9 kJ/mol
Entropy at 298.15 K (vibrations below 60 cm^-1 counted as 60): 520.2 J/(mol K)
Rotational constants (GHz): 0.981, 0.232, 0.204

30
OB(O)c1csc(S[C@]23CC[C@@H]2CNC3)c1
C -2.74 -1.54 -1.33
H 4.81 0.17 0.31
H 1.64 2.45 0.52
C -0.67 -0.21 -1.15
C 1.49 -0.17 0.54
O -4.50 1.72 -0.50
C 1.88 1.79 1.35
C -1.80 0.53 -0.93
H -5.41 2.00 -0.38
H 3.35 -1.64 -1.08
H 3.70 0.57 -1.01
H 3.02 0.12 1.91
H 1.47 -2.29 -0.11
S 0.99 0.34 -1.16
H 2.14 -1.98 1.50
H -5.47 -1.25 -1.08
H -3.45 -2.34 -1.47
C 3.78 0.08 -0.04
C -3.01 -0.22 -1.02
B -4.43 0.39 -0.80
N 3.39 -1.37 -0.11
H -0.28 1.01 1.35
C 0.75 0.73 1.57
H -1.77 1.59 -0.70
C 2.75 0.58 0.95
C 2.04 -1.58 0.49
H 0.81 0.31 2.57
S -1.08 -1.85 -1.51
H 2.21 2.37 2.21
O -5.59 -0.32 -0.87

### NC(=O)C(=S)Cc1ccco1, C7H7NO2S

Frequencies (harmonic, cm-1): 32, 46, 54, 87, 220, 258, 292, 334, 380, 410, 470, 518, 607, 610, 646, 701, 718, 750, 807, 838, 884, 885, 902, 952, 1025, 1062, 1100, 1110, 1174, 1195, 1245, 1272, 1300, 1335, 1384, 1427, 1456, 1541, 1603, 1634, 1750, 3086, 3151, 3261, 3272, 3293, 3589, 3734
Zero-point energy: 349.3 kJ/mol
Entropy at 298.15 K (vibrations below 60 cm^-1 counted as 60): 427.9 J/(mol K)
Rotational constants (GHz): 1.554, 0.703, 0.565

18
NC(=O)C(=S)Cc1ccco1
C 0.88 -0.96 -1.05
H 0.02 -2.06 0.55
C -2.53 1.34 0.08
H -0.32 0.23 2.22
C -1.07 -0.28 0.26
C 2.02 -0.50 -0.16
S 0.95 -0.89 -2.67
O 2.03 -0.81 1.02
H 2.96 0.36 -1.75
C -0.32 -1.45 -0.28
H 3.78 0.49 -0.22
O -2.00 0.27 -0.58
C -0.99 0.43 1.41
C -1.95 1.49 1.29
H -2.17 2.25 2.02
H -3.30 1.88 -0.45
N 2.98 0.24 -0.75
H -0.96 -2.03 -0.95

### N#Cc1cncc(COc2ccccc2)c1, C13H10N2O

Frequencies (harmonic, cm-1): 17, 27, 55, 111, 136, 175, 194, 254, 286, 342, 373, 418, 445, 470, 497, 517, 544, 553, 579, 619, 649, 702, 714, 725, 764, 796, 831, 901, 906, 956, 963, 979, 980, 999, 1015, 1041, 1044, 1053, 1089, 1108, 1171, 1173, 1180, 1196, 1248, 1255, 1282, 1303, 1336, 1351, 1359, 1402, 1459, 1481, 1492, 1508, 1533, 1614, 1639, 1646, 1652, 2284, 3037, 3101, 3157, 3187, 3192, 3194, 3206, 3208, 3214, 3220
Zero-point energy: 527.0 kJ/mol
Entropy at 298.15 K (vibrations below 60 cm^-1 counted as 60): 474.5 J/(mol K)
Rotational constants (GHz): 0.851, 0.335, 0.294

26
N#Cc1cncc(COc2ccccc2)c1
H 1.69 -2.55 -1.67
C 0.96 0.73 -1.25
C -2.49 1.19 0.46
H -2.43 -1.10 -1.47
C 0.77 -0.64 -1.39
H 2.40 2.31 -1.17
C -2.16 1.04 2.71
H 4.35 0.82 -1.47
C -1.40 -0.12 2.55
C 2.25 1.24 -1.28
C -1.19 -0.63 1.27
C -1.60 -0.46 -1.22
H 0.13 1.40 -1.10
H -1.59 0.38 -1.92
C 1.86 -1.49 -1.56
H -2.94 1.75 -0.36
H 3.99 -1.63 -1.72
C -0.84 -0.77 3.70
N -0.40 -1.29 4.63
C -1.75 0.04 0.20
H -2.33 1.44 3.69
N -2.71 1.69 1.68
C 3.15 -0.96 -1.59
C 3.35 0.41 -1.45
H -0.59 -1.52 1.11
O -0.45 -1.26 -1.39